Calculated proton affinities (isolated molecules, 298.15 K, ±0.5 kcal/mol)

O=C(C=CO)CBr:

ion formed	atom	proton affinity (kcal/mol)
OC=CC(=[OH+])CBr	O	198.8

CN(C)C1CC(C(N)=O)CO1:

ion formed	atom	proton affinity (kcal/mol)
C[NH+](C)C1CC(C(N)=O)CO1	N	230.6